Reaction enthalpies from bond strengths, computed (gas phase, 298.15 K, bond dissociation enthalpies in kJ/mol, from a machine-learned potential, ±2 kJ/mol):

CC(C)CCCN + OO -> NO + CC(C)CCCO: ΔH -92 kJ/mol
  broken: N-C in CC(C)CCCN 357, O-O in OO 210
  formed: N-O in NO 266, C-O in CC(C)CCCO 393

CC(CN)C(C)(C)C + Br -> NCBr + CCC(C)(C)C: ΔH -6 kJ/mol
  broken: C-C in CC(CN)C(C)(C)C 329, Br-H in Br 365
  formed: C-Br in NCBr 285, C-H in CCC(C)(C)C 415

CC(CN)C1CO1 + S -> CC(S)C1CO1 + CN: ΔH 21 kJ/mol
  broken: C-C in CC(CN)C1CO1 330, S-H in S 380
  formed: C-S in CC(S)C1CO1 301, C-H in CN 388

CC(CN)CC(=O)O + OO -> O=C(O)O + CC(CN)CO: ΔH -268 kJ/mol
  broken: C-C in CC(CN)CC(=O)O 394, O-O in OO 210
  formed: C-O in O=C(O)O 465, C-O in CC(CN)CO 407

CC(CN)CC(N)=O + OO -> CC(O)CC(N)=O + NCO: ΔH -242 kJ/mol
  broken: C-C in CC(CN)CC(N)=O 347, O-O in OO 210
  formed: C-O in CC(O)CC(N)=O 412, C-O in NCO 387

CC(CN)CCC#N + ClCl -> N#CCCCl + CC(Cl)CN: ΔH -96 kJ/mol
  broken: C-C in CC(CN)CCC#N 377, Cl-Cl in ClCl 242
  formed: C-Cl in N#CCCCl 352, C-Cl in CC(Cl)CN 363

CC(CN)CCCO + Cl -> CC(Cl)(CN)CCCO + [H][H]: ΔH 37 kJ/mol
  broken: C-H in CC(CN)CCCO 393, Cl-H in Cl 431
  formed: C-Cl in CC(Cl)(CN)CCCO 352, H-H in [H][H] 435

CC(CN)CCN + CCl -> CCN + CC(Cl)CCN: ΔH -20 kJ/mol
  broken: C-C in CC(CN)CCN 335, C-Cl in CCl 350
  formed: C-C in CCN 345, C-Cl in CC(Cl)CCN 360